Electron affinities of radicals, computed (isolated molecules, 298.15 K, machine-learned potential, ±1.9 kJ/mol)

| radical | anion | electron affinity (kJ/mol) |
| --- | --- | --- |
| [CH2]C(=O)N1CCCO1 | [CH2-]C(=O)N1CCCO1 | 179 |
| C[C](C=O)C1CO1 | C[C-](C=O)C1CO1 | 193 |
| CS(=O)(=O)[CH]OB(O)O | CS(=O)(=O)[CH-]OB(O)O | 217 |
| C=Cc1cc([NH])ccn1 | C=Cc1cc([NH-])ccn1 | 227 |
| OOCC[S] | OOCC[S-] | 254 |
| [CH2]S(=O)(=O)COB(O)O | [CH2-]S(=O)(=O)COB(O)O | 271 |
| C#CC1=CC=N[N]1 | C#Cc1ccn[n-]1 | 304 |
| [C]#Cc1ccn[nH]1 | [C-]#Cc1ccn[nH]1 | 326 |
| CS(=O)(=O)COB([O])O | CS(=O)(=O)COB([O-])O | 389 |